## Conformers, computed (isolated molecules, atoms numbered as in the SMILES, hydrogens last, from a machine-learned potential, ±0.4 kJ/mol)

### N[C@@H]1CC[C@H](C=O)C1

{"conformer": "1", "shape": "H9-N1-C2-C3 -69°; C4-C5-C6-O7 -163°", "relative_energy_kj_per_mol": 0.0}
{"conformer": "2", "shape": "H9-N1-C2-C3 -176°; C4-C5-C6-O7 33°", "relative_energy_kj_per_mol": 2.8}
{"conformer": "3", "shape": "H9-N1-C2-C3 -65°; C4-C5-C6-O7 126°", "relative_energy_kj_per_mol": 3.0}
{"conformer": "4", "shape": "H9-N1-C2-C3 54°; C4-C5-C6-O7 2°", "relative_energy_kj_per_mol": 7.5}
{"conformer": "5", "shape": "H9-N1-C2-C3 62°; C4-C5-C6-O7 1°", "relative_energy_kj_per_mol": 8.6}

### NC(=O)/N=C/C=C/CO

{"conformer": "1", "shape": "H10-N1-C2-O3 -2°; N1-C2-N4-C5 -179°; N4-C5-C6-C7 -179°; C6-C7-C8-O9 4°; C7-C8-O9-H17 66°", "relative_energy_kj_per_mol": 0.0}
{"conformer": "2", "shape": "H10-N1-C2-O3 2°; N1-C2-N4-C5 -178°; N4-C5-C6-C7 -180°; C6-C7-C8-O9 -124°; C7-C8-O9-H17 59°", "relative_energy_kj_per_mol": 1.0}
{"conformer": "3", "shape": "H10-N1-C2-O3 -179°; N1-C2-N4-C5 -180°; N4-C5-C6-C7 180°; C6-C7-C8-O9 1°; C7-C8-O9-H17 -180°", "relative_energy_kj_per_mol": 1.0}
{"conformer": "4", "shape": "H10-N1-C2-O3 0°; N1-C2-N4-C5 177°; N4-C5-C6-C7 -180°; C6-C7-C8-O9 131°; C7-C8-O9-H17 171°", "relative_energy_kj_per_mol": 4.8}
{"conformer": "5", "shape": "H10-N1-C2-O3 -178°; N1-C2-N4-C5 176°; N4-C5-C6-C7 -180°; C6-C7-C8-O9 121°; C7-C8-O9-H17 70°", "relative_energy_kj_per_mol": 6.2}

### NC(=O)/N=C\C=C/CO

{"conformer": "1", "shape": "H10-N1-C2-O3 -10°; N1-C2-N4-C5 106°; N4-C5-C6-C7 78°; C6-C7-C8-O9 4°; C7-C8-O9-H17 -78°; hydrogen bond O9-H···O3 1.88 Å", "relative_energy_kj_per_mol": 0.0}
{"conformer": "2", "shape": "H10-N1-C2-O3 -11°; N1-C2-N4-C5 99°; N4-C5-C6-C7 73°; C6-C7-C8-O9 -120°; C7-C8-O9-H17 77°; hydrogen bond O9-H···O3 1.94 Å", "relative_energy_kj_per_mol": 3.4}
{"conformer": "3", "shape": "H10-N1-C2-O3 12°; N1-C2-N4-C5 -117°; N4-C5-C6-C7 178°; C6-C7-C8-O9 124°; C7-C8-O9-H17 -58°", "relative_energy_kj_per_mol": 6.9}
{"conformer": "4", "shape": "H10-N1-C2-O3 -12°; N1-C2-N4-C5 123°; N4-C5-C6-C7 178°; C6-C7-C8-O9 128°; C7-C8-O9-H17 -60°", "relative_energy_kj_per_mol": 7.1}
{"conformer": "5", "shape": "H10-N1-C2-O3 -12°; N1-C2-N4-C5 120°; N4-C5-C6-C7 177°; C6-C7-C8-O9 138°; C7-C8-O9-H17 171°", "relative_energy_kj_per_mol": 9.5}

### NCCSC[N+](=O)[O-]

{"conformer": "1", "shape": "H9-N1-C2-C3 179°; N1-C2-C3-S4 69°; C2-C3-S4-C5 -74°; C3-S4-C5-N6 -69°; S4-C5-N6-O7 85°", "relative_energy_kj_per_mol": 0.0}
{"conformer": "2", "shape": "H9-N1-C2-C3 -68°; N1-C2-C3-S4 59°; C2-C3-S4-C5 71°; C3-S4-C5-N6 -80°; S4-C5-N6-O7 155°", "relative_energy_kj_per_mol": 3.2}
{"conformer": "3", "shape": "H9-N1-C2-C3 -178°; N1-C2-C3-S4 -62°; C2-C3-S4-C5 -70°; C3-S4-C5-N6 -74°; S4-C5-N6-O7 85°", "relative_energy_kj_per_mol": 3.7}
{"conformer": "4", "shape": "H9-N1-C2-C3 -80°; N1-C2-C3-S4 57°; C2-C3-S4-C5 -92°; C3-S4-C5-N6 -82°; S4-C5-N6-O7 82°", "relative_energy_kj_per_mol": 3.9}
{"conformer": "5", "shape": "H9-N1-C2-C3 -177°; N1-C2-C3-S4 -69°; C2-C3-S4-C5 164°; C3-S4-C5-N6 75°; S4-C5-N6-O7 96°", "relative_energy_kj_per_mol": 7.6}